**Electron affinities of radicals, computed (gas phase, 298.15 K, ±0.4 kcal/mol)**

{"radical": "[C]#CCC(C)=O", "anion": "[C-]#CCC(C)=O", "electron_affinity_kcal_per_mol": 75.2}
{"radical": "C#CCC([CH2])=O", "anion": "C#CCC([CH2-])=O", "electron_affinity_kcal_per_mol": 46.8}